**Bond dissociation enthalpies (calculated, isolated molecules, 298.15 K, from a machine-learned potential, ±0.5 kcal/mol)**

**O=C(C[N+](=O)[O-])NCC1CC1**

bond: radicals formed; bond dissociation enthalpy (kcal/mol)
C-N: [CH2]C(=O)NCC1CC1 + O=[N+][O-]; 55.8
C-C: O=[C]NCC1CC1 + [CH2][N+](=O)[O-]; 85.8
C-H: O=C(C[N+](=O)[O-])N[CH]C1CC1 + [H] (hydrogen atom); 92.3
C-C: [CH2]NC(=O)C[N+](=O)[O-] + [CH]1CC1; 93.1
C-H: O=C([CH][N+](=O)[O-])NCC1CC1 + [H] (hydrogen atom); 95.9
C-N: [NH]C(=O)C[N+](=O)[O-] + [CH2]C1CC1; 97.1
C-N: O=[C]C[N+](=O)[O-] + [NH]CC1CC1; 100.6
C-H: O=C(C[N+](=O)[O-])NC[C]1CC1 + [H] (hydrogen atom); 107.1
C-H: O=C(C[N+](=O)[O-])NCC1[CH]C1 + [H] (hydrogen atom); 109.1
N-H: O=C(C[N+](=O)[O-])[N]CC1CC1 + [H] (hydrogen atom); 109.6

**O=C(C[N+](=O)[O-])NCCl**

C-N: [CH2]C(=O)NCCl + O=[N+][O-]; 55.8
C-Cl: [CH2]NC(=O)C[N+](=O)[O-] + [Cl] (chlorine atom); 77.4
C-C: O=[C]NCCl + [CH2][N+](=O)[O-]; 86.0
C-H: O=C(C[N+](=O)[O-])N[CH]Cl + [H] (hydrogen atom); 95.0
C-H: O=C([CH][N+](=O)[O-])NCCl + [H] (hydrogen atom); 96.2
C-N: [NH]C(=O)C[N+](=O)[O-] + [CH2]Cl; 97.0
C-N: O=[C]C[N+](=O)[O-] + [NH]CCl; 98.6
N-H: O=C(C[N+](=O)[O-])[N]CCl + [H] (hydrogen atom); 111.9